Computed heats of reaction (isolated molecules, 298.15 K, machine-learned potential, ±0.04 eV)

| reaction | type | heat of reaction (eV) |
| --- | --- | --- |
| CC(=O)C1CCCCC1c1ccccc1 + CN (methylamine) ⇌ CN=C(C)C1CCCCC1c1ccccc1 + O (water) | imine formation with methylamine | 0.009 |
| CC(=O)C1CCCCC1c1ccccc1 + CO (methanol) ⇌ COC(C)(O)C1CCCCC1c1ccccc1 | addition of methanol to the carbonyl group | -0.222 |
| CC(=O)C1CCCCC1c1ccccc1 + C#N (hydrogen cyanide) ⇌ CC(O)(C#N)C1CCCCC1c1ccccc1 | addition of hydrogen cyanide to the carbonyl group | -0.462 |
| CC(=O)C1CCCCC1c1ccccc1 + O (water) ⇌ CC(O)(O)C1CCCCC1c1ccccc1 | hydration of the carbonyl group | -0.155 |